# Molecules in contact (calculated, isolated molecules, best geometry found, against the relaxed molecules far apart, ±0.1 kcal/mol)

| pair | interaction energy (kcal/mol) |
| --- | --- |
| ethane (CC) with benzonitrile (N#Cc1ccccc1) | -2.4 |
| C#CCCO with bromomethane (CBr) | -4.2 |
| O=C/C=N/O with acetonitrile (CC#N) | -5.4 |